**Geometry (calculated, gas phase, Å, at the energy minimum)**

NCOC(=O)/C=C/CO, C5H9NO3:

18
NCOC(=O)/C=C/CO
N 0.17 0.07 -3.90
C -0.49 0.58 -2.76
O 0.08 0.02 -1.54
C -0.51 0.43 -0.40
O -1.43 1.21 -0.38
C 0.12 -0.19 0.78
C -0.37 0.05 2.00
C 0.18 -0.52 3.26
O 1.35 -1.29 3.10
H 1.16 0.30 -3.90
H 0.08 -0.93 -3.97
H -0.38 1.66 -2.70
H -1.54 0.33 -2.78
H 0.95 -0.86 0.62
H -1.22 0.71 2.08
H 0.34 0.29 3.98
H -0.56 -1.19 3.70
H 2.06 -0.70 2.81

Rotational constants (GHz): 4.431, 0.623, 0.553

Nc1ccc(/C=C\C(=O)OCC(F)F)cc1, C11H11F2NO2:

27
Nc1ccc(/C=C\C(=O)OCC(F)F)cc1
N 0.93 3.86 -3.20
C 0.58 2.62 -2.67
C 0.22 1.56 -3.50
C -0.18 0.36 -2.96
C -0.24 0.15 -1.57
C -0.68 -1.17 -1.14
C -0.86 -1.80 0.04
C -0.63 -1.33 1.41
O -0.20 -0.27 1.80
O -0.98 -2.32 2.28
C -0.84 -2.00 3.66
C 0.59 -2.13 4.10
F 1.01 -3.41 3.96
F 0.64 -1.83 5.43
C 0.13 1.22 -0.74
C 0.53 2.43 -1.29
H 1.49 4.44 -2.60
H 1.27 3.84 -4.15
H 0.25 1.69 -4.58
H -0.45 -0.45 -3.62
H -0.93 -1.80 -1.99
H -1.22 -2.82 0.00
H -1.18 -0.99 3.85
H -1.44 -2.72 4.20
H 1.28 -1.48 3.57
H 0.10 1.11 0.33
H 0.80 3.25 -0.63

Rotational constants (GHz): 1.389, 0.183, 0.168

Nc1ccc(COC(=O)/C=C/B(O)O)cc1, C10H12BNO4:

28
Nc1ccc(COC(=O)/C=C/B(O)O)cc1
N -4.01 -0.86 2.93
C -2.97 -0.16 2.32
C -1.66 -0.32 2.76
C -0.63 0.42 2.18
C -0.90 1.34 1.17
C 0.20 2.13 0.53
O 0.65 1.52 -0.71
C 1.57 0.55 -0.58
O 2.05 0.20 0.47
C 1.90 -0.03 -1.91
C 2.80 -1.01 -2.02
B 3.18 -1.65 -3.39
O 2.57 -1.18 -4.52
O 4.10 -2.65 -3.52
C -2.21 1.49 0.74
C -3.24 0.75 1.30
H -4.82 -0.99 2.35
H -3.73 -1.72 3.37
H -1.44 -1.02 3.55
H 0.39 0.28 2.52
H -0.15 3.11 0.23
H 1.06 2.23 1.20
H 1.40 0.38 -2.77
H 3.25 -1.36 -1.09
H 2.87 -1.64 -5.30
H 4.48 -2.92 -2.69
H -2.44 2.20 -0.05
H -4.26 0.89 0.96

Rotational constants (GHz): 1.070, 0.188, 0.181

Nc1ccc(COC(=O)/C=C\CF)cc1, C11H12FNO2:

27
Nc1ccc(COC(=O)/C=C\CF)cc1
N -4.33 1.26 1.21
C -3.26 0.58 0.61
C -2.44 1.22 -0.32
C -1.42 0.53 -0.96
C -1.20 -0.82 -0.69
C -0.10 -1.57 -1.37
O 1.07 -1.71 -0.52
C 1.89 -0.65 -0.48
O 1.74 0.35 -1.14
C 3.01 -0.88 0.45
C 3.94 0.06 0.67
C 4.00 1.41 0.04
F 5.09 2.09 0.57
C -2.02 -1.46 0.23
C -3.04 -0.77 0.88
H -4.21 2.25 1.26
H -4.62 0.88 2.09
H -2.61 2.27 -0.54
H -0.78 1.05 -1.66
H 0.21 -1.07 -2.29
H -0.39 -2.59 -1.58
H 3.05 -1.83 0.96
H 4.74 -0.15 1.36
H 3.10 2.00 0.25
H 4.12 1.35 -1.04
H -1.87 -2.51 0.45
H -3.68 -1.29 1.59

Rotational constants (GHz): 1.118, 0.256, 0.229

O=C(/C=C\B(O)O)OCB(O)O, C4H8B2O6:

20
O=C(/C=C\B(O)O)OCB(O)O
O 0.08 -0.53 -0.65
C -0.45 -0.08 0.35
C -0.07 -0.32 1.75
C 0.93 -1.12 2.18
B 1.98 -2.02 1.41
O 2.85 -2.67 2.23
O 2.06 -2.18 0.07
O -1.49 0.74 0.29
C -2.07 1.01 -1.02
B -1.20 2.01 -1.91
O -1.84 3.09 -2.41
O 0.11 1.81 -2.20
H -0.68 0.21 2.47
H 1.04 -1.15 3.26
H 3.46 -3.21 1.72
H 1.39 -1.66 -0.39
H -3.04 1.44 -0.79
H -2.22 0.06 -1.53
H -1.27 3.62 -2.98
H 0.42 0.96 -1.85

Rotational constants (GHz): 2.406, 0.392, 0.355

O=C(/C=C/B(O)O)OCCF, C5H8BFO4:

19
O=C(/C=C/B(O)O)OCCF
O -0.12 0.13 -1.88
C 0.10 0.18 -0.70
C -0.58 -0.62 0.35
C -1.56 -1.47 0.02
B -2.31 -2.33 1.09
O -3.29 -3.22 0.77
O -1.96 -2.20 2.40
O 1.02 0.99 -0.15
C 1.75 1.80 -1.08
C 2.67 2.69 -0.31
F 3.68 1.94 0.27
H -0.26 -0.48 1.37
H -1.81 -1.54 -1.03
H -3.48 -3.27 -0.17
H -2.47 -2.77 2.97
H 1.05 2.39 -1.67
H 2.31 1.15 -1.76
H 2.13 3.20 0.49
H 3.12 3.42 -0.98

Rotational constants (GHz): 2.819, 0.359, 0.325